Bonds broken and formed, calculated (isolated molecules, 298.15 K, bond dissociation enthalpies in kJ/mol, ±2 kJ/mol)

N#Cc1ccc(C(Cl)Cl)cc1 + hydrogen fluoride, F → FC(Cl)Cl + benzonitrile, N#Cc1ccccc1; broken C-C in N#Cc1ccc(C(Cl)Cl)cc1 410, F-H in hydrogen fluoride, F 570; formed C-F in FC(Cl)Cl 453, C-H in benzonitrile, N#Cc1ccccc1 473; ΔH 980 - 926 = 54 kJ/mol

O=CC(Cl)Cl + methane, C → chloromethane, CCl + O=CCCl; broken Cl-C in O=CC(Cl)Cl 287, C-H in methane, C 438; formed Cl-C in chloromethane, CCl 350, C-H in O=CCCl 370; ΔH 725 - 720 = 5 kJ/mol